**Computed electron affinities of radicals (isolated molecules, 298.15 K, machine-learned potential, ±0.5 kcal/mol)**

radical: anion; electron affinity (kcal/mol)
COC(=O)[CH]CC(C)OC: COC(=O)[CH-]CC(C)OC; 38.7
C[N]c1nc[nH]c1C#N: C[N-]c1nc[nH]c1C#N; 44.2
CNC1=C(C#N)[N]C=N1: CNc1nc[n-]c1C#N; 62.9